Effects of one substituent, calculated (gas phase, 298.15 K, ±2 kJ/mol)

Addition of methanol to the carbonyl group with CO:

| substituent | molecule | product | reaction enthalpy (kJ/mol) |
| --- | --- | --- | --- |
| nitro | O=CC(CC1CC1)[N+](=O)[O-] | COC(O)C(CC1CC1)[N+](=O)[O-] | -68.2 |
| trifluoromethoxy | O=CC(CC1CC1)OC(F)(F)F | COC(O)C(CC1CC1)OC(F)(F)F | -56.4 |
| cyanomethyl | N#CCC(C=O)CC1CC1 | COC(O)C(CC#N)CC1CC1 | -53.4 |
| aminomethyl | NCC(C=O)CC1CC1 | COC(O)C(CN)CC1CC1 | -52.3 |
| 4-methoxyphenyl | COc1ccc(C(C=O)CC2CC2)cc1 | COc1ccc(C(CC2CC2)C(O)OC)cc1 | -50.9 |
| 2-hydroxyethyl | O=CC(CCO)CC1CC1 | COC(O)C(CCO)CC1CC1 | -49.4 |
| H | O=CCCC1CC1 | COC(O)CCC1CC1 | -48.7 |

Bond dissociation enthalpy:

| substituent | molecule | product | bond dissociation enthalpy (kJ/mol) |
| --- | --- | --- | --- |
| dimethylamino | CN(C)CNC(=O)NCc1ccccc1 | CN(C)CNC(=O)N[CH]c1ccccc1 + [H] | 335.8 |
| methoxy | COCNC(=O)NCc1ccccc1 | COCNC(=O)N[CH]c1ccccc1 + [H] | 341.2 |
| amino | NCNC(=O)NCc1ccccc1 | NCNC(=O)N[CH]c1ccccc1 + [H] | 342.9 |
| mercapto | O=C(NCS)NCc1ccccc1 | O=C(N[CH]c1ccccc1)NCS + [H] | 344.2 |
| acetamido | CC(=O)NCNC(=O)NCc1ccccc1 | CC(=O)NCNC(=O)N[CH]c1ccccc1 + [H] | 344.9 |
| vinyl | C=CCNC(=O)NCc1ccccc1 | C=CCNC(=O)N[CH]c1ccccc1 + [H] | 345.0 |
| aminomethyl | NCCNC(=O)NCc1ccccc1 | NCCNC(=O)N[CH]c1ccccc1 + [H] | 345.1 |
| methyl | CCNC(=O)NCc1ccccc1 | CCNC(=O)N[CH]c1ccccc1 + [H] | 345.2 |
| formyl | O=CCNC(=O)NCc1ccccc1 | O=CCNC(=O)N[CH]c1ccccc1 + [H] | 345.6 |
| ethynyl | C#CCNC(=O)NCc1ccccc1 | C#CCNC(=O)N[CH]c1ccccc1 + [H] | 346.3 |
| acetyl | CC(=O)CNC(=O)NCc1ccccc1 | CC(=O)CNC(=O)N[CH]c1ccccc1 + [H] | 346.5 |
| acetoxy | CC(=O)OCNC(=O)NCc1ccccc1 | CC(=O)OCNC(=O)N[CH]c1ccccc1 + [H] | 346.6 |
| fluoro | O=C(NCF)NCc1ccccc1 | O=C(N[CH]c1ccccc1)NCF + [H] | 347.3 |
| chloro | O=C(NCCl)NCc1ccccc1 | O=C(N[CH]c1ccccc1)NCCl + [H] | 347.5 |
| carbamoyl | NC(=O)CNC(=O)NCc1ccccc1 | NC(=O)CNC(=O)N[CH]c1ccccc1 + [H] | 347.8 |
| bromo | O=C(NCBr)NCc1ccccc1 | O=C(N[CH]c1ccccc1)NCBr + [H] | 347.9 |
| methylthio | CSCNC(=O)NCc1ccccc1 | CSCNC(=O)N[CH]c1ccccc1 + [H] | 348.6 |
| nitro | O=C(NCc1ccccc1)NC[N+](=O)[O-] | O=C(N[CH]c1ccccc1)NC[N+](=O)[O-] + [H] | 350.1 |
| hydroxymethyl | O=C(NCCO)NCc1ccccc1 | O=C(N[CH]c1ccccc1)NCCO + [H] | 350.1 |
| cyclopropyl | O=C(NCc1ccccc1)NCC1CC1 | O=C(N[CH]c1ccccc1)NCC1CC1 + [H] | 350.4 |
| ethyl | CCCNC(=O)NCc1ccccc1 | CCCNC(=O)N[CH]c1ccccc1 + [H] | 350.5 |
| phenyl | O=C(NCc1ccccc1)NCc1ccccc1 | O=C(N[CH]c1ccccc1)NCc1ccccc1 + [H] | 352.1 |
| methylsulfonyl | CS(=O)(=O)CNC(=O)NCc1ccccc1 | CS(=O)(=O)CNC(=O)N[CH]c1ccccc1 + [H] | 352.5 |
| cyano | N#CCNC(=O)NCc1ccccc1 | N#CCNC(=O)N[CH]c1ccccc1 + [H] | 353.2 |
| trifluoromethyl | O=C(NCc1ccccc1)NCC(F)(F)F | O=C(N[CH]c1ccccc1)NCC(F)(F)F + [H] | 353.8 |
| isopropyl | CC(C)CNC(=O)NCc1ccccc1 | CC(C)CNC(=O)N[CH]c1ccccc1 + [H] | 355.2 |
| carboxy | O=C(O)CNC(=O)NCc1ccccc1 | O=C(O)CNC(=O)N[CH]c1ccccc1 + [H] | 355.2 |
| tert-butyl | CC(C)(C)CNC(=O)NCc1ccccc1 | CC(C)(C)CNC(=O)N[CH]c1ccccc1 + [H] | 355.2 |
| H | CNC(=O)NCc1ccccc1 | CNC(=O)N[CH]c1ccccc1 + [H] | 355.7 |
| hydroxy | O=C(NCO)NCc1ccccc1 | O=C(N[CH]c1ccccc1)NCO + [H] | 358.6 |
| methoxycarbonyl | COC(=O)CNC(=O)NCc1ccccc1 | COC(=O)CNC(=O)N[CH]c1ccccc1 + [H] | 361.4 |

Deprotonation enthalpy:

| substituent | molecule | product | deprotonation enthalpy (kJ/mol) |
| --- | --- | --- | --- |
| methoxycarbonyl | COC(=O)CC(=O)C[Si](C)(C)C | COC(=O)[CH-]C(=O)C[Si](C)(C)C | 1422.6 |
| carbamoyl | C[Si](C)(C)CC(=O)CC(N)=O | C[Si](C)(C)CC(=O)[CH-]C(N)=O | 1424.2 |
| 2-thienyl | C[Si](C)(C)CC(=O)Cc1cccs1 | C[Si](C)(C)CC(=O)[CH-]c1cccs1 | 1463.8 |
| cyanomethyl | C[Si](C)(C)CC(=O)CCC#N | C[Si](C)(C)CC(=O)[CH-]CC#N | 1472.8 |
| hydroxymethyl | C[Si](C)(C)CC(=O)CCO | C[Si](C)(C)CC(=O)[CH-]CO | 1492.4 |
| ethyl | CCCC(=O)C[Si](C)(C)C | CC[CH-]C(=O)C[Si](C)(C)C | 1523.9 |
| H | CC(=O)C[Si](C)(C)C | [CH2-]C(=O)C[Si](C)(C)C | 1530.0 |